Conformers (computed, isolated molecules, atoms numbered as in the SMILES, hydrogens last, ±0.4 kJ/mol)

**Cc1ccc(C(O)(O)CCC#N)cc1**

conformer: shape | relative energy (kJ/mol)
- 1: C4-C5-C6-O7 -159°; C5-C6-O7-H20 -176°; C5-C6-O8-H21 -59°; C5-C6-C9-C10 -166°; C6-C9-C10-C11 -60° | 0.00
- 2: C4-C5-C6-O7 158°; C5-C6-O7-H20 -58°; C5-C6-O8-H21 -178°; C5-C6-C9-C10 -62°; C6-C9-C10-C11 -178° | 1.76
- 3: C4-C5-C6-O7 -158°; C5-C6-O7-H20 57°; C5-C6-O8-H21 178°; C5-C6-C9-C10 62°; C6-C9-C10-C11 178° | 1.82
- 4: C4-C5-C6-O7 -153°; C5-C6-O7-H20 47°; C5-C6-O8-H21 -48°; C5-C6-C9-C10 180°; C6-C9-C10-C11 180° | 6.27
- 5: C4-C5-C6-O7 -44°; C5-C6-O7-H20 -32°; C5-C6-O8-H21 66°; C5-C6-C9-C10 65°; C6-C9-C10-C11 -179° | 8.16

**Cc1ccc(C(O)(O)CF)cc1**

- 1: C4-C5-C6-O7 -35°; C5-C6-O7-H18 -64°; C5-C6-O8-H19 -170°; C5-C6-C9-F10 170° | 0.00
- 2: C4-C5-C6-O7 -153°; C5-C6-O7-H18 -167°; C5-C6-O8-H19 167°; C5-C6-C9-F10 180° | 5.72
- 3: C4-C5-C6-O7 -148°; C5-C6-O7-H18 53°; C5-C6-O8-H19 178°; C5-C6-C9-F10 -62° | 8.51
- 4: C4-C5-C6-O7 164°; C5-C6-O7-H18 -73°; C5-C6-O8-H19 22°; C5-C6-C9-F10 54° | 14.04
- 5: C4-C5-C6-O7 80°; C5-C6-O7-H18 -45°; C5-C6-O8-H19 -62°; C5-C6-C9-F10 63° | 17.29

**Cc1ccc(C(O)(O)CP(C)C)cc1**

- 1: C4-C5-C6-O7 -159°; C5-C6-O7-H20 -170°; C5-C6-O8-H21 -61°; C5-C6-C9-P10 178°; C6-C9-P10-C11 94° | 0.00
- 2: C4-C5-C6-O7 -157°; C5-C6-O7-H20 56°; C5-C6-O8-H21 178°; C5-C6-C9-P10 54°; C6-C9-P10-C11 167° | 9.54
- 3: C4-C5-C6-O7 -146°; C5-C6-O7-H20 -177°; C5-C6-O8-H21 -56°; C5-C6-C9-P10 -64°; C6-C9-P10-C11 170° | 10.88

**Cc1ccc(C(O)(O)Cc2ccc(N)cc2)cc1**

- 1: C4-C5-C6-O7 -146°; C5-C6-O7-H24 64°; C5-C6-O8-H25 170°; C5-C6-C9-C10 -171°; C6-C9-C10-C11 96° | 0.00
- 2: C4-C5-C6-O7 143°; C5-C6-O7-H24 -62°; C5-C6-O8-H25 -171°; C5-C6-C9-C10 171°; C6-C9-C10-C11 -96° | 0.04
- 3: C4-C5-C6-O7 -28°; C5-C6-O7-H24 180°; C5-C6-O8-H25 52°; C5-C6-C9-C10 57°; C6-C9-C10-C11 -97° | 3.56
- 4: C4-C5-C6-O7 -38°; C5-C6-O7-H24 -56°; C5-C6-O8-H25 -179°; C5-C6-C9-C10 60°; C6-C9-C10-C11 -88° | 4.87

**Cc1ccc(CC(C)(O)O)cc1**

- 1: C4-C5-C6-C7 -95°; C5-C6-C7-C8 172°; C6-C7-O9-H23 -51°; C6-C7-O10-H24 173° | 0.00
- 2: C4-C5-C6-C7 89°; C5-C6-C7-C8 -180°; C6-C7-O9-H23 52°; C6-C7-O10-H24 -53° | 4.79
- 3: C4-C5-C6-C7 106°; C5-C6-C7-C8 -53°; C6-C7-O9-H23 -178°; C6-C7-O10-H24 -59° | 5.33
- 4: C4-C5-C6-C7 -77°; C5-C6-C7-C8 -52°; C6-C7-O9-H23 -180°; C6-C7-O10-H24 61° | 7.25
- 5: C4-C5-C6-C7 -104°; C5-C6-C7-C8 52°; C6-C7-O9-H23 -62°; C6-C7-O10-H24 -180° | 7.34

**Cc1ccc(CC(O)(O)N(C)C)cc1**

- 1: C4-C5-C6-C7 -80°; C5-C6-C7-O8 70°; C6-C7-O8-H22 179°; C6-C7-O9-H23 49°; C6-C7-N10-C11 73° | 0.00
- 2: C4-C5-C6-C7 93°; C5-C6-C7-O8 -47°; C6-C7-O8-H22 49°; C6-C7-O9-H23 -165°; C6-C7-N10-C11 -57° | 5.88
- 3: C4-C5-C6-C7 -67°; C5-C6-C7-O8 65°; C6-C7-O8-H22 -177°; C6-C7-O9-H23 167°; C6-C7-N10-C11 73° | 8.98
- 4: C4-C5-C6-C7 98°; C5-C6-C7-O8 -54°; C6-C7-O8-H22 63°; C6-C7-O9-H23 156°; C6-C7-N10-C11 -176° | 10.01
- 5: C4-C5-C6-C7 -90°; C5-C6-C7-O8 60°; C6-C7-O8-H22 171°; C6-C7-O9-H23 -171°; C6-C7-N10-C11 63° | 10.56